Calculated conformers (isolated molecules, atoms numbered as in the SMILES, hydrogens last, machine-learned potential, ±0.004 eV):

O=C(O)CC=C=CC1CC1

conformer: shape | ΔE (eV)
- 1: O1-C2-O3-H11 0°; O1-C2-C4-C5 9°; C2-C4-C5-C6 123°; C6-C7-C8-C9 -78° | 0.000
- 2: O1-C2-O3-H11 -1°; O1-C2-C4-C5 -19°; C2-C4-C5-C6 -134°; C6-C7-C8-C9 -80° | 0.010
- 3: O1-C2-O3-H11 0°; O1-C2-C4-C5 -13°; C2-C4-C5-C6 -130°; C6-C7-C8-C9 9° | 0.013
- 4: O1-C2-O3-H11 1°; O1-C2-C4-C5 -107°; C2-C4-C5-C6 108°; C6-C7-C8-C9 82° | 0.016
- 5: O1-C2-O3-H11 1°; O1-C2-C4-C5 -123°; C2-C4-C5-C6 117°; C6-C7-C8-C9 -80° | 0.029

CC(C)(CC(=O)c1ccccc1CCO)c1cc[nH]c1Cl

- 1: C1-C2-C4-C5 -172°; C2-C4-C5-O6 -23°; C4-C5-C7-C8 35°; C11-C12-C13-C14 -104°; C12-C13-C14-O15 -174° | 0.000
- 2: C1-C2-C4-C5 -172°; C2-C4-C5-O6 -73°; C4-C5-C7-C8 -116°; C11-C12-C13-C14 -93°; C12-C13-C14-O15 62° | 0.046
- 3: C1-C2-C4-C5 -78°; C2-C4-C5-O6 -107°; C4-C5-C7-C8 30°; C11-C12-C13-C14 -111°; C12-C13-C14-O15 61° | 0.065
- 4: C1-C2-C4-C5 177°; C2-C4-C5-O6 -90°; C4-C5-C7-C8 22°; C11-C12-C13-C14 -106°; C12-C13-C14-O15 60° | 0.070
- 5: C1-C2-C4-C5 -61°; C2-C4-C5-O6 86°; C4-C5-C7-C8 -39°; C11-C12-C13-C14 -87°; C12-C13-C14-O15 63° | 0.094

O=S(=O)(Nc1ccncn1)c1ccnc2cnncc12

- 1: O1-S2-N4-C5 -174°; S2-N4-C5-C6 -31°; O1-S2-C11-C12 -138° | 0.000
- 2: O1-S2-N4-C5 175°; S2-N4-C5-C6 34°; O1-S2-C11-C12 138° | 0.001
- 3: O1-S2-N4-C5 179°; S2-N4-C5-C6 -53°; O1-S2-C11-C12 16° | 0.040
- 4: O1-S2-N4-C5 174°; S2-N4-C5-C6 -162°; O1-S2-C11-C12 -137° | 0.062

CN(C)[C@H](N)[C@H]1C[C@@H](NCn2cccc2)CCS1

- 1: C1-N2-C4-N5 60°; N2-C4-N5-H26 -87°; N2-C4-C6-C7 -165°; C7-C8-N9-C10 -71°; C8-N9-C10-N11 -48°; C4 on C6 equatorial; N9 on C8 equatorial | 0.000
- 2: C1-N2-C4-N5 -60°; N2-C4-N5-H26 -62°; N2-C4-C6-C7 60°; C7-C8-N9-C10 -163°; C8-N9-C10-N11 169°; C4 on C6 equatorial; N9 on C8 equatorial | 0.142
- 3: C1-N2-C4-N5 60°; N2-C4-N5-H26 -88°; N2-C4-C6-C7 -166°; C7-C8-N9-C10 -78°; C8-N9-C10-N11 -170°; C4 on C6 equatorial; N9 on C8 equatorial | 0.148
- 4: C1-N2-C4-N5 56°; N2-C4-N5-H26 -142°; N2-C4-C6-C7 -42°; C7-C8-N9-C10 -94°; C8-N9-C10-N11 69°; C4 on C6 equatorial; N9 on C8 equatorial | 0.168
- 5: C1-N2-C4-N5 -147°; N2-C4-N5-H26 46°; N2-C4-C6-C7 -175°; C7-C8-N9-C10 -74°; C8-N9-C10-N11 -170°; C4 on C6 equatorial; N9 on C8 equatorial | 0.198